**Tautomeric equilibria, calculated (isolated molecules, 298.15 K, ±0.03 eV)**

| tautomer A | tautomer B | ΔH (A to B) (eV) | ΔG (A to B) (eV) |
| --- | --- | --- | --- |
| C[Si](C)(C)C1=NNC(=C2C=CC(=N)C=C2)C1 | C[Si](C)(C)c1cc(-c2ccc(N)cc2)[nH]n1 | -1.612 | -1.595 |
| C[Si](C)(C)c1cc(C2=CCC(=N)C=C2)n[nH]1 | C[Si](C)(C)c1cc(-c2ccc(N)cc2)[nH]n1 | -1.050 | -1.036 |
| C[Si](C)(C)c1cc(-c2ccc(N)cc2)n[nH]1 | C[Si](C)(C)c1cc(-c2ccc(N)cc2)[nH]n1 | 0.073 | 0.071 |
| C[Si](C)(C)c1cc(C2=CCC(=N)C=C2)[nH]n1 | C[Si](C)(C)c1cc(-c2ccc(N)cc2)[nH]n1 | -1.179 | -1.164 |
| C[Si](C)(C)c1cc(B(O)O)n[nH]1 | C[Si](C)(C)c1cc(B(O)O)[nH]n1 | 0.062 | 0.052 |
| C[Si](C)(C)c1cc(C2CO2)[nH]n1 | C[Si](C)(C)c1cc(C2CO2)n[nH]1 | -0.070 | -0.077 |